## Computed bond lengths and angles (isolated molecules, atoms numbered as in the SMILES, hydrogens last)

### COC(=O)c1cc(Br)c(C2CC2)o1

| bond | length (Å) |
| --- | --- |
| C1-O2 | 1.432 |
| O2-C3 | 1.343 |
| C3=O4 | 1.204 |
| C3-C5 | 1.463 |
| C5:C6 | 1.360 |
| C6:C7 | 1.422 |
| C7-Br8 | 1.865 |
| C7:C9 | 1.364 |
| C9-C10 | 1.458 |
| C10-C11 | 1.510 |
| C11-C12 | 1.495 |
| C9:O13 | 1.355 |
| O13:C5 | 1.362 |
| C12-C10 | 1.511 |

| angle | value (degrees) |
| --- | --- |
| C1-O2-C3 | 114.0 |
| O2-C3-O4 | 124.6 |
| O2-C3-C5 | 110.5 |
| O4-C3-C5 | 125.0 |
| C3-C5-C6 | 132.8 |
| C3-C5-O13 | 116.5 |
| C6-C5-O13 | 110.7 |
| C5-C6-C7 | 105.2 |
| C6-C7-Br8 | 126.6 |
| C6-C7-C9 | 107.5 |
| Br8-C7-C9 | 125.8 |
| C7-C9-C10 | 132.9 |
| C7-C9-O13 | 109.2 |
| C10-C9-O13 | 118.0 |

### COC(=O)c1cc(C(C)(C)C)oc1S

| bond | length (Å) |
| --- | --- |
| C1-O2 | 1.431 |
| O2-C3 | 1.341 |
| C3=O4 | 1.215 |
| C3-C5 | 1.453 |
| C5:C6 | 1.440 |
| C6:C7 | 1.351 |
| C7-C8 | 1.494 |
| C8-C9 | 1.526 |
| C8-C10 | 1.532 |
| C8-C11 | 1.532 |
| C7:O12 | 1.384 |
| O12:C13 | 1.348 |
| C13-S14 | 1.732 |
| C13:C5 | 1.368 |

| angle | value (degrees) |
| --- | --- |
| C1-O2-C3 | 114.5 |
| O2-C3-O4 | 122.9 |
| O2-C3-C5 | 111.8 |
| O4-C3-C5 | 125.3 |
| C3-C5-C6 | 129.0 |
| C3-C5-C13 | 125.2 |
| C6-C5-C13 | 105.8 |
| C5-C6-C7 | 106.8 |
| C6-C7-C8 | 134.6 |
| C6-C7-O12 | 109.4 |
| C8-C7-O12 | 116.0 |
| C7-C8-C9 | 108.7 |
| C7-C8-C10 | 109.6 |
| C7-C8-C11 | 109.5 |

### COC(=O)c1cc(C2CC2)c(C(C)=O)o1

| bond | length (Å) |
| --- | --- |
| C1-O2 | 1.433 |
| O2-C3 | 1.335 |
| C3=O4 | 1.206 |
| C3-C5 | 1.468 |
| C5:C6 | 1.361 |
| C6:C7 | 1.425 |
| C7-C8 | 1.468 |
| C8-C9 | 1.511 |
| C9-C10 | 1.495 |
| C7:C11 | 1.374 |
| C11-C12 | 1.467 |
| C12-C13 | 1.504 |
| C12=O14 | 1.217 |
| C11:O15 | 1.368 |
| O15:C5 | 1.350 |
| C10-C8 | 1.510 |

| angle | value (degrees) |
| --- | --- |
| C1-O2-C3 | 114.0 |
| O2-C3-O4 | 124.8 |
| O2-C3-C5 | 112.5 |
| O4-C3-C5 | 122.6 |
| C3-C5-C6 | 129.0 |
| C3-C5-O15 | 119.9 |
| C6-C5-O15 | 111.1 |
| C5-C6-C7 | 106.5 |
| C6-C7-C8 | 127.0 |
| C6-C7-C11 | 105.3 |
| C8-C7-C11 | 127.7 |
| C7-C8-C9 | 118.6 |
| C7-C8-C10 | 118.5 |
| C9-C8-C10 | 59.3 |